**Calculated bonds broken and formed (isolated molecules, 298.15 K, bond dissociation enthalpies in kcal/mol, machine-learned potential, ±0.5 kcal/mol)**

C=CC1CNCC1Br + C (methane) → C=CC (propene) + BrC1CCNC1; broken C-C in C=CC1CNCC1Br 94.6, C-H in C (methane) 104.7; formed C-C in C=CC (propene) 101.1, C-H in BrC1CCNC1 94.4; ΔH 199.3 - 195.5 = 3.8 kcal/mol

CNC(=O)CS(C)(=O)=O + F (hydrogen fluoride) → CNF + CS(=O)(=O)CC=O; broken N-C in CNC(=O)CS(C)(=O)=O 101.8, F-H in F (hydrogen fluoride) 136.3; formed N-F in CNF 70.7, C-H in CS(=O)(=O)CC=O 91.0; ΔH 238.1 - 161.7 = 76.4 kcal/mol

OCC1=NOCC1 + CCl (chloromethane) → CCO (ethanol) + ClC1=NOCC1; broken C-C in OCC1=NOCC1 102.2, C-Cl in CCl (chloromethane) 83.6; formed C-C in CCO (ethanol) 87.0, C-Cl in ClC1=NOCC1 95.5; ΔH 185.8 - 182.5 = 3.3 kcal/mol

[N-]=[N+]=CC(=O)CCl + S (hydrogen sulfide) → SCCl + [N-]=[N+]=CC=O; broken C-C in [N-]=[N+]=CC(=O)CCl 80.3, S-H in S (hydrogen sulfide) 90.9; formed C-S in SCCl 71.1, C-H in [N-]=[N+]=CC=O 88.6; ΔH 171.2 - 159.7 = 11.5 kcal/mol